Enthalpies of homolysis, computed (isolated molecules, 298.15 K, some bonds left out, from a machine-learned potential, ±0.6 kcal/mol)

C=CCc1ccno1

{"bond": "C-H", "radicals_formed": "C=CCc1[c]cno1 + [H]", "enthalpy_of_homolysis_kcal_per_mol": 121.6}
{"bond": "C-H", "radicals_formed": "C=CCc1c[c]no1 + [H]", "enthalpy_of_homolysis_kcal_per_mol": 116.6}
{"bond": "C-H", "radicals_formed": "[CH]=CCc1ccno1 + [H]", "enthalpy_of_homolysis_kcal_per_mol": 112.0}
{"bond": "C-H", "radicals_formed": "C=[C]Cc1ccno1 + [H]", "enthalpy_of_homolysis_kcal_per_mol": 109.0}
{"bond": "C-C", "radicals_formed": "[CH2]C=C + [c]1ccno1", "enthalpy_of_homolysis_kcal_per_mol": 96.8}
{"bond": "C-C", "radicals_formed": "[CH]=C + [CH2]c1ccno1", "enthalpy_of_homolysis_kcal_per_mol": 88.0}
{"bond": "C-H", "radicals_formed": "C=C[CH]c1ccno1 + [H]", "enthalpy_of_homolysis_kcal_per_mol": 78.2}

COC(=O)n1cnc(S(=O)(=O)C2CCCCCN(CN)C2)n1

{"bond": "C-H", "radicals_formed": "COC(=O)n1[c]nc(S(=O)(=O)C2CCCCCN(CN)C2)n1 + [H]", "enthalpy_of_homolysis_kcal_per_mol": 119.6}
{"bond": "C-O", "radicals_formed": "C[O] + NCN1CCCCCC(S(=O)(=O)c2ncn([C]=O)n2)C1", "enthalpy_of_homolysis_kcal_per_mol": 102.1}
{"bond": "N-H", "radicals_formed": "COC(=O)n1cnc(S(=O)(=O)C2CCCCCN(C[NH])C2)n1 + [H]", "enthalpy_of_homolysis_kcal_per_mol": 99.8}
{"bond": "C-N", "radicals_formed": "CO[C]=O + NCN1CCCCCC(S(=O)(=O)C2=N[N]C=N2)C1", "enthalpy_of_homolysis_kcal_per_mol": 99.6}
{"bond": "C-H", "radicals_formed": "COC(=O)n1cnc(S(=O)(=O)C2CCC[CH]CN(CN)C2)n1 + [H]", "enthalpy_of_homolysis_kcal_per_mol": 95.3}
{"bond": "C-H", "radicals_formed": "COC(=O)n1cnc(S(=O)(=O)C2CC[CH]CCN(CN)C2)n1 + [H]", "enthalpy_of_homolysis_kcal_per_mol": 94.3}
{"bond": "C-H", "radicals_formed": "COC(=O)n1cnc(S(=O)(=O)[C]2CCCCCN(CN)C2)n1 + [H]", "enthalpy_of_homolysis_kcal_per_mol": 94.1}
{"bond": "C-H", "radicals_formed": "COC(=O)n1cnc(S(=O)(=O)C2[CH]CCCCN(CN)C2)n1 + [H]", "enthalpy_of_homolysis_kcal_per_mol": 93.7}
{"bond": "C-H", "radicals_formed": "COC(=O)n1cnc(S(=O)(=O)C2[CH]N(CN)CCCCC2)n1 + [H]", "enthalpy_of_homolysis_kcal_per_mol": 92.9}
{"bond": "C-H", "radicals_formed": "COC(=O)n1cnc(S(=O)(=O)C2C[CH]CCCN(CN)C2)n1 + [H]", "enthalpy_of_homolysis_kcal_per_mol": 92.6}
{"bond": "C-O", "radicals_formed": "[CH3] + NCN1CCCCCC(S(=O)(=O)c2ncn(C([O])=O)n2)C1", "enthalpy_of_homolysis_kcal_per_mol": 90.8}
{"bond": "C-H", "radicals_formed": "COC(=O)n1cnc(S(=O)(=O)C2CCCC[CH]N(CN)C2)n1 + [H]", "enthalpy_of_homolysis_kcal_per_mol": 90.7}
{"bond": "C-H", "radicals_formed": "COC(=O)n1cnc(S(=O)(=O)C2CCCCCN([CH]N)C2)n1 + [H]", "enthalpy_of_homolysis_kcal_per_mol": 90.5}
{"bond": "C-N", "radicals_formed": "[CH2]N1CCCCCC(S(=O)(=O)c2ncn(C(=O)OC)n2)C1 + [NH2]", "enthalpy_of_homolysis_kcal_per_mol": 79.2}
{"bond": "C-S", "radicals_formed": "COC(=O)n1cn[c]n1 + NCN1CCCCCC([S](=O)=O)C1", "enthalpy_of_homolysis_kcal_per_mol": 79.1}
{"bond": "C-N", "radicals_formed": "COC(=O)n1cnc(S(=O)(=O)C2CCCCC[N]C2)n1 + [CH2]N", "enthalpy_of_homolysis_kcal_per_mol": 73.2}
{"bond": "C-S", "radicals_formed": "COC(=O)n1cnc([S](=O)=O)n1 + NCN1C[CH]CCCCC1", "enthalpy_of_homolysis_kcal_per_mol": 71.9}